Computed bond dissociation enthalpies (gas phase, 298.15 K, ±1.8 kJ/mol):

**Oc1cc(Cc2ccccc2)[nH]n1**

bond: radicals formed, bond dissociation enthalpy (kJ/mol)
C-H: Oc1[c]c(Cc2ccccc2)[nH]n1 + hydrogen atom ([H]), 509
C-O: hydroxyl radical ([OH]) + [c]1cc(Cc2ccccc2)[nH]n1, 491
C-H: Oc1cc(Cc2cc[c]cc2)[nH]n1 + hydrogen atom ([H]), 473
C-H: Oc1cc(Cc2c[c]ccc2)[nH]n1 + hydrogen atom ([H]), 472
C-H: Oc1cc(Cc2[c]cccc2)[nH]n1 + hydrogen atom ([H]), 472
C-C: Oc1c[c][nH]n1 + benzyl radical ([CH2]c1ccccc1), 414
N-H: OC1=N[N]C(Cc2ccccc2)=C1 + hydrogen atom ([H]), 405
C-C: [CH2]c1cc(O)n[nH]1 + phenyl radical ([c]1ccccc1), 380
O-H: [O]c1cc(Cc2ccccc2)[nH]n1 + hydrogen atom ([H]), 364
C-H: Oc1cc([CH]c2ccccc2)[nH]n1 + hydrogen atom ([H]), 343

**Oc1cc(S)[nH]n1**

C-H: Oc1[c]c(S)[nH]n1 + hydrogen atom ([H]), 512
C-O: hydroxyl radical ([OH]) + Sc1c[c]n[nH]1, 490
C-S: Oc1c[c][nH]n1 + sulfanyl radical ([SH]), 394
N-H: OC1=N[N]C(S)=C1 + hydrogen atom ([H]), 390
O-H: [O]c1cc(S)[nH]n1 + hydrogen atom ([H]), 370
S-H: Oc1cc([S])[nH]n1 + hydrogen atom ([H]), 318

**Oc1cc[nH]n1**

C-H: Oc1[c]c[nH]n1 + hydrogen atom ([H]), 510
C-H: Oc1c[c][nH]n1 + hydrogen atom ([H]), 499
C-O: hydroxyl radical ([OH]) + [c]1cc[nH]n1, 491
N-H: OC1=N[N]C=C1 + hydrogen atom ([H]), 414
O-H: [O]c1cc[nH]n1 + hydrogen atom ([H]), 369